## Calculated conformers of CSC[C@](N)(C#N)CCl (gas phase, atoms numbered as in the SMILES, hydrogens last, ±0.1 kcal/mol)

conformer	shape	ΔE (kcal/mol)
1	C1-S2-C3-C4 90°; S2-C3-C4-N5 58°; C3-C4-N5-H15 -53°; C3-C4-C8-Cl9 64°	0.00
2	C1-S2-C3-C4 -98°; S2-C3-C4-N5 54°; C3-C4-N5-H15 -66°; C3-C4-C8-Cl9 179°	0.98
3	C1-S2-C3-C4 -98°; S2-C3-C4-N5 -55°; C3-C4-N5-H15 47°; C3-C4-C8-Cl9 58°	1.71
4	C1-S2-C3-C4 98°; S2-C3-C4-N5 -55°; C3-C4-N5-H15 65°; C3-C4-C8-Cl9 -178°	1.76
5	C1-S2-C3-C4 -99°; S2-C3-C4-N5 54°; C3-C4-N5-H15 -59°; C3-C4-C8-Cl9 61°	1.87